# Geometry and vibrations, computed (isolated molecules, Å, at the energy minimum)

## C#C[C@@H]1CCOCC[C@@H]1C(=O)Nc1cnnc2ncccc12, C16H16N4O2

38
C#C[C@@H]1CCOCC[C@@H]1C(=O)Nc1cnnc2ncccc12
O 0.3332 -0.0933 -2.4157
H -0.0754 -1.1094 0.5264
C 1.5846 -0.3204 1.7582
C -2.3673 -0.9328 1.7136
C 1.4668 1.8267 0.4949
H 0.5937 1.7663 -0.1569
C 2.0047 -0.3773 -0.7066
C -1.7254 -1.0996 -0.7118
H 1.1018 2.1543 1.4681
H 3.0311 3.2796 0.8110
H 3.1782 0.5663 0.8008
C -4.6872 -1.3322 2.1659
H -1.5831 -1.2147 -2.8530
C -3.3820 -1.0224 2.6230
C -4.0025 -1.4245 -0.0088
C 2.8983 1.6477 -2.0189
N -0.3737 -0.9113 -0.4166
C 0.5856 -0.4318 -1.2782
C 1.1711 -0.9585 2.6961
H 0.8333 -1.5146 3.5362
N -3.5272 -1.5166 -2.2496
C 2.1096 0.4317 0.6158
H -5.4972 -1.4154 2.8802
O 3.4259 2.3651 -0.9107
H 2.2823 -1.4101 -0.4772
C -2.6636 -1.1519 0.3452
N -4.4064 -1.6078 -1.2971
C 2.4573 2.8743 -0.0209
C -2.2199 -1.2685 -1.9881
H 3.9857 -0.0870 -1.4614
H 1.8796 1.9692 -2.2453
H 3.5243 1.8948 -2.8752
H -3.2081 -0.8539 3.6758
H 2.7693 -0.3717 -2.7060
C 2.9659 0.1490 -1.7698
H -1.3663 -0.6761 2.0326
N -5.0023 -1.5211 0.9095
H 1.9054 3.6979 -0.4854

Harmonic vibrations (cm^-1): 15, 32, 58, 78, 94, 124, 129, 150, 163, 176, 189, 215, 250, 272, 280, 323, 364, 381, 415, 431, 474, 479, 487, 512, 533, 535, 555, 572, 598, 601, 616, 650, 659, 672, 686, 730, 794, 800, 822, 836, 845, 854, 899, 910, 918, 922, 931, 963, 971, 1003, 1026, 1031, 1042, 1072, 1082, 1096, 1101, 1115, 1146, 1165, 1168, 1186, 1225, 1232, 1254, 1273, 1274, 1286, 1311, 1323, 1332, 1336, 1343, 1380, 1391, 1397, 1407, 1408, 1420, 1441, 1448, 1470, 1501, 1514, 1519, 1523, 1553, 1581, 1634, 1655, 1759, 2160, 3011, 3036, 3044, 3046, 3054, 3056, 3087, 3102, 3107, 3112, 3166, 3188, 3209, 3265, 3451, 3567
Zero-point energy: 190.2 kcal/mol
Entropy at 298.15 K (vibrations below 60 cm^-1 counted as 60): 574.9 J/(mol K)
Rotational constants (GHz): 0.569, 0.174, 0.147

## C#C[C@@H]1CCOCC[C@H]1C(=O)Nc1cnnc2ncccc12, C16H16N4O2

38
C#C[C@@H]1CCOCC[C@H]1C(=O)Nc1cnnc2ncccc12
C -1.6919 2.9224 1.0467
C 1.9311 -2.5700 0.5853
N 1.7750 -4.7021 -0.3152
N 0.5105 -5.1414 -2.1693
H -0.6127 -5.4927 -3.8301
H 0.7366 2.0217 2.9355
N 0.7209 -0.6533 -0.3574
H 2.3809 -1.9913 1.3718
C 0.4582 1.6890 0.2500
C 1.1345 0.3419 0.4981
H -1.1160 0.9242 1.5259
H -2.7735 2.7941 0.9778
C -1.8100 0.9666 -0.4315
C 1.0862 -1.9963 -0.3423
C 0.5665 -2.8517 -1.3452
H 0.4901 1.8875 -0.8244
H -1.5558 2.5222 3.1539
H -0.0133 -0.3944 -0.9965
C 0.9434 -4.2098 -1.2768
C -0.2866 -2.4527 -2.4039
C -0.7093 -3.3959 -3.2961
H -3.0187 0.0784 -2.1344
C 1.2388 2.7931 0.9612
C -0.2813 -4.7359 -3.1295
H -1.3551 -3.1368 -4.1222
C 0.9489 2.9783 2.4468
H 1.0438 3.7485 0.4739
H -1.4172 3.7045 0.3374
N 2.2510 -3.8887 0.5780
C -1.3869 3.3674 2.4724
O -0.1025 3.9000 2.6783
H 2.2989 2.5768 0.8358
H -0.6003 -1.4242 -2.5199
H -2.0769 4.1627 2.7484
H 1.8209 3.4106 2.9318
C -1.0422 1.5838 0.6547
O 1.9500 0.1713 1.3795
C -2.4357 0.4923 -1.3484

Harmonic vibrations (cm^-1): 15, 27, 39, 69, 82, 110, 125, 145, 176, 181, 201, 230, 253, 270, 280, 323, 333, 371, 424, 429, 466, 480, 483, 494, 520, 539, 553, 562, 572, 605, 616, 643, 664, 681, 695, 717, 771, 792, 816, 836, 844, 883, 897, 911, 920, 940, 952, 961, 985, 998, 1027, 1032, 1052, 1057, 1086, 1095, 1107, 1129, 1149, 1167, 1175, 1188, 1206, 1230, 1257, 1261, 1273, 1314, 1322, 1326, 1338, 1346, 1368, 1372, 1386, 1391, 1405, 1409, 1428, 1441, 1447, 1470, 1485, 1500, 1511, 1517, 1556, 1583, 1636, 1656, 1767, 2161, 2973, 3014, 3021, 3043, 3047, 3063, 3098, 3103, 3110, 3116, 3167, 3182, 3210, 3271, 3453, 3593
Zero-point energy: 190.1 kcal/mol
Entropy at 298.15 K (vibrations below 60 cm^-1 counted as 60): 578.4 J/(mol K)
Rotational constants (GHz): 0.640, 0.153, 0.130